Computed conformers (isolated molecules, atoms numbered as in the SMILES, hydrogens last, ±0.4 kJ/mol)

N#C[C@](N)(CCl)C(=O)O:

| conformer | shape | energy above the lowest (kJ/mol) |
| --- | --- | --- |
| 1 | C2-C3-N4-H10 -176°; C2-C3-C5-Cl6 -176°; C2-C3-C7-O8 -114°; C3-C7-O9-H14 -179° | 0.00 |
| 2 | C2-C3-N4-H10 -64°; C2-C3-C5-Cl6 64°; C2-C3-C7-O8 110°; C3-C7-O9-H14 -180° | 2.10 |
| 3 | C2-C3-N4-H10 -152°; C2-C3-C5-Cl6 175°; C2-C3-C7-O8 76°; C3-C7-O9-H14 -3°; hydrogen bond O9-H···N4 1.92 Å | 2.52 |
| 4 | C2-C3-N4-H10 -84°; C2-C3-C5-Cl6 65°; C2-C3-C7-O8 43°; C3-C7-O9-H14 4°; hydrogen bond O9-H···N4 1.92 Å | 2.62 |
| 5 | C2-C3-N4-H10 65°; C2-C3-C5-Cl6 -179°; C2-C3-C7-O8 70°; C3-C7-O9-H14 179° | 5.87 |

N#C[C@](N)(CCl)[C@H]1CO1:

| conformer | shape | energy above the lowest (kJ/mol) |
| --- | --- | --- |
| 1 | C2-C3-N4-H10 53°; C2-C3-C5-Cl6 63°; C2-C3-C7-C8 -21° | 0.00 |
| 2 | C2-C3-N4-H10 71°; C2-C3-C5-Cl6 -59°; C2-C3-C7-C8 -156° | 2.79 |
| 3 | C2-C3-N4-H10 67°; C2-C3-C5-Cl6 -177°; C2-C3-C7-C8 -152° | 6.01 |
| 4 | C2-C3-N4-H10 54°; C2-C3-C5-Cl6 61°; C2-C3-C7-C8 71° | 10.46 |
| 5 | C2-C3-N4-H10 -61°; C2-C3-C5-Cl6 65°; C2-C3-C7-C8 -14° | 10.77 |

N#C[C@](N)(CCl)[C@@H]1CO1:

| conformer | shape | energy above the lowest (kJ/mol) |
| --- | --- | --- |
| 1 | C2-C3-N4-H10 59°; C2-C3-C5-Cl6 63°; C2-C3-C7-C8 18° | 0.00 |
| 2 | C2-C3-N4-H10 68°; C2-C3-C5-Cl6 -60°; C2-C3-C7-C8 14° | 0.81 |
| 3 | C2-C3-N4-H10 -63°; C2-C3-C5-Cl6 -58°; C2-C3-C7-C8 -92° | 3.96 |
| 4 | C2-C3-N4-H10 43°; C2-C3-C5-Cl6 62°; C2-C3-C7-C8 -115° | 5.43 |
| 5 | C2-C3-N4-H10 65°; C2-C3-C5-Cl6 -176°; C2-C3-C7-C8 18° | 7.19 |

N#C[C@](N)(CCl)CC(F)F:

| conformer | shape | energy above the lowest (kJ/mol) |
| --- | --- | --- |
| 1 | C2-C3-N4-H11 62°; C2-C3-C5-Cl6 64°; C2-C3-C7-C8 -50°; C3-C7-C8-F9 -62° | 0.00 |
| 2 | C2-C3-N4-H11 71°; C2-C3-C5-Cl6 -56°; C2-C3-C7-C8 -49°; C3-C7-C8-F9 -63° | 1.03 |
| 3 | C2-C3-N4-H11 68°; C2-C3-C5-Cl6 -174°; C2-C3-C7-C8 -49°; C3-C7-C8-F9 -62° | 7.14 |
| 4 | C2-C3-N4-H11 47°; C2-C3-C5-Cl6 60°; C2-C3-C7-C8 -82°; C3-C7-C8-F9 172° | 7.55 |
| 5 | C2-C3-N4-H11 -174°; C2-C3-C5-Cl6 179°; C2-C3-C7-C8 52°; C3-C7-C8-F9 -174° | 8.18 |

N#C[C@](N)(CCl)CC(N)=O:

| conformer | shape | energy above the lowest (kJ/mol) |
| --- | --- | --- |
| 1 | C2-C3-N4-H11 50°; C2-C3-C5-Cl6 62°; C2-C3-C7-C8 170°; C3-C7-C8-N9 51°; C7-C8-N9-H17 -14°; hydrogen bond N9-H···N4 2.11 Å | 0.00 |
| 2 | C2-C3-N4-H11 -54°; C2-C3-C5-Cl6 64°; C2-C3-C7-C8 -56°; C3-C7-C8-N9 128°; C7-C8-N9-H17 -174°; hydrogen bond N4-H···O10 2.10 Å | 0.44 |
| 3 | C2-C3-N4-H11 -180°; C2-C3-C5-Cl6 -63°; C2-C3-C7-C8 178°; C3-C7-C8-N9 -166°; C7-C8-N9-H17 5°; hydrogen bond N4-H···O10 2.15 Å | 0.81 |
| 4 | C2-C3-N4-H11 45°; C2-C3-C5-Cl6 -67°; C2-C3-C7-C8 174°; C3-C7-C8-N9 -143°; C7-C8-N9-H17 178°; hydrogen bond N4-H···O10 2.12 Å | 2.36 |
| 5 | C2-C3-N4-H11 -65°; C2-C3-C5-Cl6 62°; C2-C3-C7-C8 60°; C3-C7-C8-N9 -98°; C7-C8-N9-H17 17° | 2.80 |

N#CC(N)(CCl)CCl:

| conformer | shape | energy above the lowest (kJ/mol) |
| --- | --- | --- |
| 1 | C2-C3-N4-H9 -60°; C2-C3-C5-Cl6 63°; C2-C3-C7-Cl8 -63° | 0.00 |
| 2 | C2-C3-N4-H9 50°; C2-C3-C5-Cl6 63°; C2-C3-C7-Cl8 58° | 0.85 |
| 3 | C2-C3-N4-H9 176°; C2-C3-C5-Cl6 -61°; C2-C3-C7-Cl8 -179° | 2.55 |
| 4 | C2-C3-N4-H9 -66°; C2-C3-C5-Cl6 62°; C2-C3-C7-Cl8 176° | 5.44 |
| 5 | C2-C3-N4-H9 -172°; C2-C3-C5-Cl6 66°; C2-C3-C7-Cl8 65° | 9.64 |